# Interaction energies (computed, gas phase, molecules kept rigid in the shapes that they have in contact, zero with the same shapes far apart, ±0.1 kcal/mol)

## [OH3+] and CCCC, H···C

{"distance_angstrom": 1.65, "energy_kcal_per_mol": -9.5}
{"distance_angstrom": 1.85, "energy_kcal_per_mol": -16.2}
{"distance_angstrom": 2.05, "energy_kcal_per_mol": -17.8}
{"distance_angstrom": 2.25, "energy_kcal_per_mol": -16.9}
{"distance_angstrom": 2.45, "energy_kcal_per_mol": -15.0}
{"distance_angstrom": 2.75, "energy_kcal_per_mol": -11.9}
{"distance_angstrom": 3.05, "energy_kcal_per_mol": -9.1}
{"distance_angstrom": 3.55, "energy_kcal_per_mol": -5.8}
{"distance_angstrom": 4.05, "energy_kcal_per_mol": -3.8}
{"distance_angstrom": 5.05, "energy_kcal_per_mol": -1.8}
{"distance_angstrom": 6.05, "energy_kcal_per_mol": -0.9}
{"distance_angstrom": 8.05, "energy_kcal_per_mol": -0.4}

## O=CC(=O)CO and CSC, C···S

{"distance_angstrom": 2.59, "energy_kcal_per_mol": -3.5}
{"distance_angstrom": 2.79, "energy_kcal_per_mol": -6.2}
{"distance_angstrom": 2.99, "energy_kcal_per_mol": -6.8}
{"distance_angstrom": 3.19, "energy_kcal_per_mol": -6.4}
{"distance_angstrom": 3.39, "energy_kcal_per_mol": -5.6}
{"distance_angstrom": 3.69, "energy_kcal_per_mol": -4.3}
{"distance_angstrom": 3.99, "energy_kcal_per_mol": -3.2}
{"distance_angstrom": 4.49, "energy_kcal_per_mol": -1.9}
{"distance_angstrom": 4.99, "energy_kcal_per_mol": -1.1}
{"distance_angstrom": 5.99, "energy_kcal_per_mol": -0.4}
{"distance_angstrom": 6.99, "energy_kcal_per_mol": -0.2}
{"distance_angstrom": 8.99, "energy_kcal_per_mol": 0.0}